## Electron affinities of radicals (computed, gas phase, 298.15 K, ±0.4 kcal/mol)

radical: anion; electron affinity (kcal/mol)
C=C=CC([NH])=O: C=C=CC([NH-])=O; 66.5